Bond dissociation enthalpy by substituent, computed (isolated molecules, 298.15 K, from a machine-learned potential, ±1.8 kJ/mol)

substituent	molecule	product	bond dissociation enthalpy (kJ/mol)
H	bromobenzene (Brc1ccccc1)	Brc1[c]cccc1 + [H]	477.1
isopropyl	CC(C)c1cccc(Br)c1	CC(C)c1cc[c]c(Br)c1 + [H]	478.2
methyl	Cc1cccc(Br)c1	Cc1cc[c]c(Br)c1 + [H]	478.4
carboxymethyl	O=C(O)Cc1cccc(Br)c1	O=C(O)Cc1cc[c]c(Br)c1 + [H]	478.4
methylsulfonyl	CS(=O)(=O)c1cccc(Br)c1	CS(=O)(=O)c1cc[c]c(Br)c1 + [H]	478.4
vinyl	C=Cc1cccc(Br)c1	C=Cc1cc[c]c(Br)c1 + [H]	478.6
cyclopropyl	Brc1cccc(C2CC2)c1	Brc1[c]ccc(C2CC2)c1 + [H]	478.9
cyano	N#Cc1cccc(Br)c1	N#Cc1cc[c]c(Br)c1 + [H]	478.9

substituent	molecule	product	bond dissociation enthalpy (kJ/mol)
4-nitrophenyl	CSCCC(Br)c1ccc([N+](=O)[O-])cc1	CS[CH]CC(Br)c1ccc([N+](=O)[O-])cc1 + [H]	386.9
benzyl	CSCCC(Br)Cc1ccccc1	CS[CH]CC(Br)Cc1ccccc1 + [H]	387.4
4-fluorophenyl	CSCCC(Br)c1ccc(F)cc1	CS[CH]CC(Br)c1ccc(F)cc1 + [H]	387.5
H	CSCCCBr	CS[CH]CCBr + [H]	387.8
methyl	CSCCC(C)Br	CS[CH]CC(C)Br + [H]	388.1
2-thienyl	CSCCC(Br)c1cccs1	CS[CH]CC(Br)c1cccs1 + [H]	390.3